Computed conformers of Nc1ccc([C@H](Br)CO)cc1 (isolated molecules, atoms numbered as in the SMILES, hydrogens last, from a machine-learned potential, ±0.1 kcal/mol)

| conformer | shape | relative energy (kcal/mol) |
| --- | --- | --- |
| 1 | H12-N1-C2-C3 26°; C4-C5-C6-Br7 -120°; C5-C6-C8-O9 -176°; C6-C8-O9-H19 -58° | 0.00 |
| 2 | H12-N1-C2-C3 157°; C4-C5-C6-Br7 -118°; C5-C6-C8-O9 -61°; C6-C8-O9-H19 61° | 0.41 |
| 3 | H12-N1-C2-C3 -26°; C4-C5-C6-Br7 99°; C5-C6-C8-O9 67°; C6-C8-O9-H19 57° | 1.13 |
| 4 | H12-N1-C2-C3 -156°; C4-C5-C6-Br7 46°; C5-C6-C8-O9 57°; C6-C8-O9-H19 -61° | 2.56 |
| 5 | H12-N1-C2-C3 26°; C4-C5-C6-Br7 -112°; C5-C6-C8-O9 -60°; C6-C8-O9-H19 -68° | 2.71 |